Reaction enthalpies from bond strengths (calculated, isolated molecules, 298.15 K, bond dissociation enthalpies in kJ/mol, from a machine-learned potential, ±2 kJ/mol):

COCC(C)(C)Cl + hydrogen peroxide, OO -> CC(C)(Cl)CO + methyl hydroperoxide, COO
Broken: C-O in COCC(C)(C)Cl 358.6, O-O in hydrogen peroxide, OO 209.5
Formed: C-O in CC(C)(Cl)CO 399.5, O-O in methyl hydroperoxide, COO 184.3
ΔH = 568.1 - 583.8 = -15.7 kJ/mol

COCC(C)(C)N + water, O -> COCC(C)(C)O + ammonia, N
Broken: C-N in COCC(C)(C)N 365.9, O-H in water, O 496.4
Formed: C-O in COCC(C)(C)O 411.6, N-H in ammonia, N 448.6
ΔH = 862.3 - 860.2 = 2.1 kJ/mol